# Conformers of C[Si](C)(C)[C@@H]1CC[C@@](S)(/N=N/c2conn2)[C@H]1C(=O)F (calculated, isolated molecules, atoms numbered as in the SMILES, hydrogens last, ±0.4 kJ/mol)

conformer	shape	energy above the lowest (kJ/mol)
1	C1-Si2-C5-C6 59°; C7-C8-S9-H35 68°; C7-C8-N10-N11 -100°; N10-N11-C12-C13 8°; C8-C17-C18-O19 106°	0.00
2	C1-Si2-C5-C6 -62°; C7-C8-S9-H35 60°; C7-C8-N10-N11 -33°; N10-N11-C12-C13 -1°; C8-C17-C18-O19 84°	2.94
3	C1-Si2-C5-C6 -66°; C7-C8-S9-H35 180°; C7-C8-N10-N11 -160°; N10-N11-C12-C13 179°; C8-C17-C18-O19 105°	3.75
4	C1-Si2-C5-C6 56°; C7-C8-S9-H35 -176°; C7-C8-N10-N11 -156°; N10-N11-C12-C13 179°; C8-C17-C18-O19 -88°	7.30
5	C1-Si2-C5-C6 62°; C7-C8-S9-H35 60°; C7-C8-N10-N11 -30°; N10-N11-C12-C13 -179°; C8-C17-C18-O19 71°	9.21